# Conformers (computed, isolated molecules, atoms numbered as in the SMILES, hydrogens last, from a machine-learned potential, ±0.4 kJ/mol)

## C=CS(=O)(=O)CC[S@](C)=O

conformer: shape | ΔE (kJ/mol)
1: C1-C2-S3-O4 133°; C2-S3-C6-C7 72°; S3-C6-C7-S8 -173°; C6-C7-S8-C9 174° | 0.0
2: C1-C2-S3-O4 -2°; C2-S3-C6-C7 176°; S3-C6-C7-S8 180°; C6-C7-S8-C9 170° | 0.1
3: C1-C2-S3-O4 1°; C2-S3-C6-C7 -71°; S3-C6-C7-S8 161°; C6-C7-S8-C9 65° | 0.3

## C=CS(=O)(=O)CC[SiH3]

1: C1-C2-S3-O4 134°; C2-S3-C6-C7 68°; S3-C6-C7-Si8 176° | 0.0
2: C1-C2-S3-O4 2°; C2-S3-C6-C7 -177°; S3-C6-C7-Si8 -179° | 0.2
3: C1-C2-S3-O4 -4°; C2-S3-C6-C7 63°; S3-C6-C7-Si8 174° | 1.8
4: C1-C2-S3-O4 -2°; C2-S3-C6-C7 -63°; S3-C6-C7-Si8 -58° | 2.2
5: C1-C2-S3-O4 2°; C2-S3-C6-C7 -175°; S3-C6-C7-Si8 -65° | 4.4

## C=CS(=O)(=O)CCc1ccc(C(F)(F)F)cc1

1: C1-C2-S3-O4 135°; C2-S3-C6-C7 -82°; S3-C6-C7-C8 65°; C6-C7-C8-C9 -108°; C10-C11-C12-F13 -153° | 0.0
2: C1-C2-S3-O4 -2°; C2-S3-C6-C7 82°; S3-C6-C7-C8 -65°; C6-C7-C8-C9 -69°; C10-C11-C12-F13 157° | 0.1
3: C1-C2-S3-O4 -134°; C2-S3-C6-C7 178°; S3-C6-C7-C8 -179°; C6-C7-C8-C9 91°; C10-C11-C12-F13 -62° | 2.9
4: C1-C2-S3-O4 -1°; C2-S3-C6-C7 -69°; S3-C6-C7-C8 -175°; C6-C7-C8-C9 -93°; C10-C11-C12-F13 105° | 3.5
5: C1-C2-S3-O4 3°; C2-S3-C6-C7 70°; S3-C6-C7-C8 -179°; C6-C7-C8-C9 94°; C10-C11-C12-F13 75° | 3.5

## C=CS(=O)(=O)CCc1ccc(F)cc1

1: C1-C2-S3-O4 -2°; C2-S3-C6-C7 81°; S3-C6-C7-C8 -65°; C6-C7-C8-C9 108° | 0.0
2: C1-C2-S3-O4 6°; C2-S3-C6-C7 -82°; S3-C6-C7-C8 64°; C6-C7-C8-C9 -112° | 1.5
3: C1-C2-S3-O4 -133°; C2-S3-C6-C7 177°; S3-C6-C7-C8 179°; C6-C7-C8-C9 -88° | 3.2
4: C1-C2-S3-O4 -134°; C2-S3-C6-C7 -68°; S3-C6-C7-C8 -176°; C6-C7-C8-C9 82° | 3.6
5: C1-C2-S3-O4 -5°; C2-S3-C6-C7 65°; S3-C6-C7-C8 176°; C6-C7-C8-C9 -89° | 5.2

## C=CS(=O)(=O)CCc1ccc(N)cc1

1: C1-C2-S3-O4 133°; C2-S3-C6-C7 -80°; S3-C6-C7-C8 65°; C6-C7-C8-C9 -108°; C10-C11-N12-H24 -156° | 0.0
2: C1-C2-S3-O4 6°; C2-S3-C6-C7 -80°; S3-C6-C7-C8 63°; C6-C7-C8-C9 -112°; C10-C11-N12-H24 -156° | 2.1
3: C1-C2-S3-O4 -1°; C2-S3-C6-C7 -67°; S3-C6-C7-C8 -176°; C6-C7-C8-C9 -92°; C10-C11-N12-H24 -157° | 4.8
4: C1-C2-S3-O4 134°; C2-S3-C6-C7 69°; S3-C6-C7-C8 -180°; C6-C7-C8-C9 91°; C10-C11-N12-H24 27° | 4.8
5: C1-C2-S3-O4 133°; C2-S3-C6-C7 -177°; S3-C6-C7-C8 177°; C6-C7-C8-C9 -91°; C10-C11-N12-H24 -27° | 4.8

## C=CS(=O)(=O)CCc1ccc([N+](=O)[O-])cc1

1: C1-C2-S3-O4 -135°; C2-S3-C6-C7 82°; S3-C6-C7-C8 -66°; C6-C7-C8-C9 -69°; C10-C11-N12-O13 2° | 0.0
2: C1-C2-S3-O4 2°; C2-S3-C6-C7 -178°; S3-C6-C7-C8 180°; C6-C7-C8-C9 -96°; C10-C11-N12-O13 -179° | 1.9
3: C1-C2-S3-O4 2°; C2-S3-C6-C7 70°; S3-C6-C7-C8 178°; C6-C7-C8-C9 -88°; C10-C11-N12-O13 0° | 2.7
4: C1-C2-S3-O4 2°; C2-S3-C6-C7 69°; S3-C6-C7-C8 175°; C6-C7-C8-C9 99°; C10-C11-N12-O13 -178° | 2.8